Computed bond strengths (isolated molecules, 298.15 K, ±0.02 eV)

COC1CC(=O)N(C(C)C)C1:

| bond | radicals formed | bond dissociation enthalpy (eV) |
| --- | --- | --- |
| C-H | [CH2]C(C)N1CC(OC)CC1=O + hydrogen atom, [H] | 4.419 |
| C-H | COC1[CH]C(=O)N(C(C)C)C1 + hydrogen atom, [H] | 4.199 |
| C-H | [CH2]OC1CC(=O)N(C(C)C)C1 + hydrogen atom, [H] | 4.181 |
| C-H | COC1CC(=O)N([C](C)C)C1 + hydrogen atom, [H] | 4.134 |
| C-H | CO[C]1CC(=O)N(C(C)C)C1 + hydrogen atom, [H] | 4.122 |
| C-N | COC1C[N]C(=O)C1 + isopropyl radical, C[CH]C | 4.084 |
| C-H | COC1[CH]N(C(C)C)C(=O)C1 + hydrogen atom, [H] | 3.971 |
| C-O | methoxy radical, C[O] + CC(C)N1C[CH]CC1=O | 3.675 |
| C-O | methyl radical, [CH3] + CC(C)N1CC([O])CC1=O | 3.643 |
| C-C | C[CH]N1CC(OC)CC1=O + methyl radical, [CH3] | 3.598 |

COC1CC(=O)N(C(F)(F)F)C1:

| bond | radicals formed | bond dissociation enthalpy (eV) |
| --- | --- | --- |
| C-F | COC1CC(=O)N([C](F)F)C1 + fluorine atom, [F] | 5.414 |
| C-N | COC1C[N]C(=O)C1 + F[C](F)F | 4.381 |
| C-H | COC1[CH]C(=O)N(C(F)(F)F)C1 + hydrogen atom, [H] | 4.198 |
| C-H | [CH2]OC1CC(=O)N(C(F)(F)F)C1 + hydrogen atom, [H] | 4.168 |
| C-H | CO[C]1CC(=O)N(C(F)(F)F)C1 + hydrogen atom, [H] | 4.130 |
| C-H | COC1[CH]N(C(F)(F)F)C(=O)C1 + hydrogen atom, [H] | 4.116 |
| C-O | methyl radical, [CH3] + [O]C1CC(=O)N(C(F)(F)F)C1 | 3.695 |
| C-O | methoxy radical, C[O] + O=C1C[CH]CN1C(F)(F)F | 3.675 |

COC1CC(=O)N(C2CC2)C1:

| bond | radicals formed | bond dissociation enthalpy (eV) |
| --- | --- | --- |
| C-H | COC1CC(=O)N(C2[CH]C2)C1 + hydrogen atom, [H] | 4.743 |
| C-N | COC1C[N]C(=O)C1 + [CH]1CC1 | 4.456 |
| C-H | COC1CC(=O)N([C]2CC2)C1 + hydrogen atom, [H] | 4.392 |
| C-H | COC1[CH]C(=O)N(C2CC2)C1 + hydrogen atom, [H] | 4.200 |
| C-H | [CH2]OC1CC(=O)N(C2CC2)C1 + hydrogen atom, [H] | 4.183 |
| C-H | CO[C]1CC(=O)N(C2CC2)C1 + hydrogen atom, [H] | 4.127 |
| C-H | COC1[CH]N(C2CC2)C(=O)C1 + hydrogen atom, [H] | 4.012 |
| C-O | methoxy radical, C[O] + O=C1C[CH]CN1C1CC1 | 3.682 |
| C-O | methyl radical, [CH3] + [O]C1CC(=O)N(C2CC2)C1 | 3.641 |